Geometry and vibrations (calculated, gas phase, Å, at the energy minimum)

O=C(Oc1cocc1O)[C@H]1CCCN[C@@](Cl)(CO)C1, C12H16ClNO5

Harmonic vibrations (cm^-1): 20, 28, 42, 67, 72, 111, 139, 161, 184, 200, 236, 265, 273, 289, 301, 309, 320, 363, 385, 388, 417, 434, 472, 502, 511, 569, 602, 604, 617, 635, 673, 722, 736, 739, 752, 776, 800, 836, 866, 871, 874, 921, 940, 996, 1005, 1034, 1052, 1066, 1081, 1109, 1128, 1132, 1163, 1187, 1196, 1207, 1226, 1230, 1242, 1246, 1272, 1302, 1308, 1322, 1336, 1350, 1363, 1380, 1389, 1403, 1409, 1427, 1430, 1450, 1480, 1484, 1499, 1500, 1513, 1528, 1609, 1691, 1778, 2980, 3025, 3034, 3039, 3046, 3076, 3086, 3091, 3093, 3096, 3119, 3296, 3304, 3546, 3705, 3798
Zero-point energy: 177.1 kcal/mol
Entropy at 298.15 K (vibrations below 60 cm^-1 counted as 60): 567.5 J/(mol K)
Rotational constants (GHz): 0.752, 0.157, 0.148

35
O=C(Oc1cocc1O)[C@H]1CCCN[C@@](Cl)(CO)C1 C12H16ClNO5
O 0.9729 -1.6824 1.0432
C -0.0369 -1.0329 0.9131
O -1.1608 -1.2425 1.6251
C -1.2052 -2.2913 2.5242
C -2.3134 -3.0480 2.7101
O -2.1074 -3.9200 3.7218
C -0.8367 -3.7228 4.1781
C -0.2321 -2.7242 3.4859
O 1.0050 -2.2279 3.7122
C -0.2060 0.1424 -0.0119
C -0.1002 1.4221 0.8351
C -0.4762 2.6893 0.0799
C 0.2465 2.8914 -1.2452
N -0.2410 1.9824 -2.2828
C 0.3977 0.7144 -2.4262
Cl -0.8446 -0.4312 -3.1731
C 1.5527 0.7376 -3.4265
O 1.1687 1.2836 -4.6664
C 0.8469 0.0939 -1.1177
H -3.2730 -3.0601 2.2299
H -0.5077 -4.3422 4.9895
H 1.3780 -2.0306 2.8419
H -1.2064 0.0804 -0.4435
H -0.7442 1.3274 1.7099
H 0.9282 1.4985 1.2003
H -0.2683 3.5450 0.7257
H -1.5474 2.6885 -0.1278
H 0.0345 3.8983 -1.6014
H 1.3334 2.8357 -1.1027
H -0.2552 2.4339 -3.1871
H 1.9717 -0.2652 -3.5352
H 2.3228 1.3990 -3.0258
H 0.5168 0.6873 -5.0476
H 1.1338 -0.9353 -1.3217
H 1.7530 0.6055 -0.7832

O=C(Oc1conn1)[C@]12CNCC[C@H]1C[C@H]1COC[C@H]1C2, C14H19N3O4

Harmonic vibrations (cm^-1): 14, 31, 43, 65, 91, 104, 120, 158, 164, 229, 242, 251, 276, 311, 334, 338, 369, 384, 396, 427, 456, 497, 522, 557, 604, 629, 631, 646, 674, 710, 712, 719, 740, 782, 794, 815, 825, 878, 896, 911, 932, 937, 971, 979, 985, 997, 1035, 1040, 1047, 1052, 1069, 1077, 1082, 1114, 1133, 1135, 1146, 1150, 1164, 1171, 1183, 1201, 1205, 1235, 1243, 1258, 1267, 1282, 1286, 1295, 1312, 1327, 1336, 1338, 1342, 1354, 1363, 1371, 1390, 1392, 1405, 1405, 1409, 1414, 1434, 1487, 1492, 1494, 1507, 1512, 1518, 1524, 1536, 1632, 1798, 2970, 2980, 2983, 3013, 3024, 3030, 3036, 3050, 3055, 3062, 3070, 3073, 3082, 3093, 3114, 3119, 3122, 3339, 3557
Zero-point energy: 210.0 kcal/mol
Entropy at 298.15 K (vibrations below 60 cm^-1 counted as 60): 560.5 J/(mol K)
Rotational constants (GHz): 0.487, 0.210, 0.167

40
O=C(Oc1conn1)[C@]12CNCC[C@H]1C[C@H]1COC[C@H]1C2 C14H19N3O4
O 1.5124 0.9265 1.3678
C 0.6012 1.1987 0.6360
O 0.4403 2.4571 0.1208
C 1.3450 3.4121 0.4501
C 2.4450 3.4643 1.2406
O 2.9212 4.7134 1.1633
N 2.0717 5.4264 0.2937
N 1.1656 4.6475 -0.1055
C -0.4814 0.2734 0.1143
C -1.8519 0.9617 0.2165
N -2.2365 1.3333 1.5698
C -1.7772 0.3944 2.6030
C -1.6370 -0.9903 1.9957
C -0.5106 -1.0326 0.9578
C -0.6156 -2.2608 0.0604
C 0.6054 -2.3726 -0.8403
C 0.4638 -3.3344 -2.0172
O 1.3577 -2.8477 -3.0023
C 1.1642 -1.4431 -3.0062
C 0.9484 -1.0308 -1.5408
C -0.1678 -0.0131 -1.3686
H 2.9586 2.7587 1.8599
H -1.8852 1.8486 -0.4130
H -2.5812 0.2564 -0.1909
H -1.9243 2.2710 1.7742
H -2.5000 0.3839 3.4186
H -0.8091 0.6865 3.0286
H -2.5871 -1.2754 1.5356
H -1.4330 -1.7207 2.7786
H 0.4384 -1.0942 1.4944
H -0.7119 -3.1531 0.6827
H -1.5302 -2.2040 -0.5391
H 1.4601 -2.6810 -0.2365
H -0.5657 -3.3158 -2.4011
H 0.7367 -4.3618 -1.7901
H 2.0344 -0.9857 -3.4700
H 0.2751 -1.1934 -3.5999
H 1.8740 -0.6275 -1.1277
H 0.0678 0.9212 -1.8819
H -1.0809 -0.3973 -1.8315

O=C(Oc1conn1)[C@]12CNCC[C@H]1C[C@@H]1COC[C@H]1C2, C14H19N3O4

Harmonic vibrations (cm^-1): 25, 41, 62, 78, 82, 104, 134, 164, 175, 181, 202, 248, 278, 297, 310, 340, 363, 381, 392, 403, 428, 499, 528, 561, 610, 628, 630, 675, 687, 710, 716, 759, 762, 790, 800, 825, 827, 840, 875, 899, 927, 940, 959, 979, 981, 996, 1010, 1027, 1032, 1049, 1070, 1074, 1091, 1111, 1129, 1135, 1148, 1159, 1164, 1167, 1192, 1199, 1210, 1230, 1239, 1249, 1264, 1287, 1294, 1298, 1314, 1323, 1337, 1343, 1355, 1358, 1367, 1375, 1379, 1392, 1405, 1408, 1425, 1429, 1433, 1484, 1492, 1494, 1502, 1507, 1515, 1527, 1535, 1633, 1801, 2999, 3004, 3006, 3015, 3028, 3034, 3037, 3041, 3045, 3058, 3066, 3079, 3085, 3088, 3094, 3095, 3101, 3341, 3544
Zero-point energy: 209.9 kcal/mol
Entropy at 298.15 K (vibrations below 60 cm^-1 counted as 60): 562.2 J/(mol K)
Rotational constants (GHz): 0.489, 0.210, 0.171

40
O=C(Oc1conn1)[C@]12CNCC[C@H]1C[C@@H]1COC[C@H]1C2 C14H19N3O4
O -2.1556 -1.1024 0.4993
C -1.3016 -0.8921 -0.3165
O -0.9959 -1.8040 -1.2951
C -1.7013 -2.9617 -1.3442
C -2.6903 -3.5182 -0.6033
O -2.9768 -4.7006 -1.1630
N -2.1261 -4.8486 -2.2755
N -1.3955 -3.8252 -2.3576
C -0.4867 0.3677 -0.4936
C -0.9559 1.0196 -1.8442
N -0.1313 0.7136 -2.9886
C 1.2389 1.2019 -2.8138
C 1.7145 1.1754 -1.3493
C 1.0282 0.0311 -0.6084
C 1.6735 -0.3107 0.7423
C 1.3505 0.7459 1.7756
C 1.7816 0.5450 3.2139
O 0.8956 1.3657 3.9844
C -0.2284 1.7473 3.1804
C -0.1558 0.8609 1.9529
C -0.8046 1.3257 0.6676
H -3.2368 -3.2176 0.2662
H -1.9895 0.7416 -2.0549
H -0.9450 2.1024 -1.7036
H -0.1322 -0.2835 -3.1532
H 1.8895 0.5807 -3.4282
H 1.3016 2.2189 -3.2053
H 1.4935 2.1277 -0.8633
H 2.7976 1.0506 -1.3119
H 1.1206 -0.8518 -1.2435
H 1.2955 -1.2762 1.0960
H 2.7499 -0.4244 0.5966
H 1.7275 1.7186 1.4395
H 2.8037 0.8596 3.4186
H 1.6676 -0.5031 3.5119
H -1.1352 1.6107 3.7674
H -0.1398 2.8045 2.9076
H -0.5429 -0.1276 2.2192
H -1.8874 1.4174 0.7658
H -0.4154 2.3150 0.4121

O=C(Oc1conn1)c1c(C(F)(F)F)ccc2ccccc12, C14H7F3N2O3

Harmonic vibrations (cm^-1): 24, 40, 49, 53, 69, 101, 142, 155, 170, 195, 214, 236, 298, 327, 364, 373, 386, 406, 437, 475, 507, 530, 558, 581, 584, 610, 629, 664, 696, 701, 708, 723, 750, 761, 766, 814, 825, 828, 843, 883, 886, 907, 976, 978, 990, 1005, 1022, 1045, 1055, 1131, 1137, 1159, 1168, 1191, 1194, 1208, 1242, 1260, 1266, 1301, 1331, 1347, 1379, 1414, 1422, 1437, 1467, 1511, 1554, 1623, 1631, 1644, 1672, 1807, 3182, 3189, 3195, 3207, 3218, 3222, 3337
Zero-point energy: 120.6 kcal/mol
Entropy at 298.15 K (vibrations below 60 cm^-1 counted as 60): 558.2 J/(mol K)
Rotational constants (GHz): 0.434, 0.217, 0.158

29
O=C(Oc1conn1)c1c(C(F)(F)F)ccc2ccccc12 C14H7F3N2O3
O 0.6610 0.9768 1.9341
C 0.8815 0.4381 0.8867
O 2.0309 -0.2278 0.6072
C 3.0344 -0.1851 1.5221
C 3.2130 0.4289 2.7166
O 4.4391 0.1034 3.1417
N 5.0053 -0.7394 2.1600
N 4.1677 -0.8894 1.2324
C -0.0581 0.3566 -0.2704
C 0.2567 0.8995 -1.4974
C 1.5591 1.6175 -1.7483
F 1.4178 2.5490 -2.6964
F 2.0124 2.2431 -0.6540
F 2.5184 0.7853 -2.1592
C -0.6477 0.8024 -2.5765
C -1.8448 0.1621 -2.4137
C -2.2045 -0.4003 -1.1674
C -3.4445 -1.0624 -0.9931
C -3.7805 -1.6061 0.2175
C -2.8883 -1.5093 1.3075
C -1.6828 -0.8722 1.1716
C -1.3082 -0.2988 -0.0717
H 2.6115 1.0680 3.3292
H -0.3859 1.2459 -3.5248
H -2.5378 0.0865 -3.2407
H -4.1183 -1.1304 -1.8365
H -4.7281 -2.1095 0.3434
H -3.1603 -1.9396 2.2606
H -1.0191 -0.7930 2.0194

O=C(Oc1csnn1)[C@H]1CC[C@@H](S(=O)(=O)Nc2nn[nH]n2)C1, C9H11N7O4S2

Harmonic vibrations (cm^-1): 20, 33, 43, 71, 78, 82, 99, 110, 142, 153, 166, 208, 259, 275, 299, 306, 324, 332, 364, 384, 385, 415, 485, 532, 541, 569, 594, 607, 627, 638, 665, 692, 694, 724, 746, 764, 792, 813, 834, 838, 853, 879, 900, 912, 925, 945, 970, 995, 1012, 1026, 1046, 1071, 1078, 1112, 1132, 1155, 1176, 1183, 1188, 1194, 1207, 1232, 1253, 1272, 1283, 1293, 1304, 1312, 1333, 1349, 1355, 1371, 1397, 1402, 1438, 1488, 1497, 1509, 1524, 1536, 1581, 1815, 3061, 3069, 3076, 3079, 3104, 3132, 3140, 3146, 3306, 3575, 3604
Zero-point energy: 148.0 kcal/mol
Entropy at 298.15 K (vibrations below 60 cm^-1 counted as 60): 590.7 J/(mol K)
Rotational constants (GHz): 0.335, 0.248, 0.173

33
O=C(Oc1csnn1)[C@H]1CC[C@@H](S(=O)(=O)Nc2nn[nH]n2)C1 C9H11N7O4S2
O -1.2209 2.3866 -0.4730
C -0.7421 1.7340 0.4091
O 0.5898 1.6980 0.7030
C 1.5076 2.2026 -0.1607
C 1.3509 2.8616 -1.3528
S 2.8983 3.1700 -1.9398
N 3.6559 2.4551 -0.6374
N 2.7986 1.9931 0.2128
C -1.4955 0.8736 1.3994
C -2.9520 0.6917 0.9863
C -2.9033 -0.4148 -0.0737
C -1.7120 -1.3164 0.3406
S -0.7139 -1.6161 -1.0973
O -0.1539 -0.3733 -1.5222
O -1.4639 -2.4410 -1.9874
N 0.5220 -2.5932 -0.5425
C 1.8102 -2.0942 -0.3840
N 2.9020 -2.7105 -0.8812
N 3.9181 -1.9524 -0.5339
N 3.4043 -0.9463 0.1338
N 2.0892 -0.9823 0.2714
C -0.9609 -0.5647 1.4560
H 0.4398 3.1324 -1.8500
H -1.3859 1.3605 2.3698
H -3.5223 0.3621 1.8553
H -3.3984 1.6064 0.6049
H -2.7170 0.0307 -1.0506
H -3.8261 -0.9840 -0.1415
H -2.0308 -2.3065 0.6603
H 0.4954 -3.4910 -1.0070
H 3.9403 -0.1505 0.4497
H 0.1210 -0.6175 1.3714
H -1.2444 -1.0039 2.4115